Vibrations, calculated (isolated molecules, harmonic)

C[C@H]1CCC[C@H]2N[C@@H](C#Cc3ccccc3)C[C@@H]2C1, C18H23N

Frequencies (harmonic, cm-1): 6, 23, 30, 67, 98, 110, 125, 148, 200, 239, 255, 261, 294, 313, 341, 364, 380, 393, 408, 447, 470, 490, 521, 532, 544, 562, 595, 631, 662, 702, 759, 769, 780, 797, 851, 855, 859, 887, 899, 911, 935, 946, 979, 990, 994, 1006, 1015, 1017, 1036, 1050, 1058, 1067, 1081, 1096, 1097, 1110, 1127, 1154, 1163, 1170, 1173, 1194, 1196, 1233, 1244, 1253, 1281, 1287, 1292, 1307, 1308, 1318, 1325, 1344, 1348, 1352, 1366, 1378, 1388, 1393, 1394, 1407, 1412, 1417, 1466, 1477, 1488, 1491, 1495, 1501, 1503, 1506, 1507, 1531, 1620, 1650, 2298, 2994, 3006, 3007, 3010, 3017, 3020, 3024, 3025, 3030, 3053, 3057, 3061, 3068, 3075, 3097, 3107, 3108, 3183, 3190, 3200, 3206, 3212, 3466
Zero-point energy: 975 kJ/mol
Entropy at 298.15 K (vibrations below 60 cm^-1 counted as 60): 553.8 J/(mol K)
Rotational constants (GHz): 1.281, 0.116, 0.111

C[C@H](F)c1ccc(F)cc1, C8H8F2

Frequencies (harmonic, cm-1): 24, 100, 188, 236, 260, 328, 396, 419, 435, 459, 536, 574, 643, 723, 741, 831, 843, 851, 917, 957, 981, 1034, 1039, 1106, 1125, 1138, 1177, 1241, 1266, 1319, 1324, 1366, 1381, 1413, 1446, 1491, 1502, 1556, 1646, 1663, 3048, 3057, 3133, 3140, 3175, 3209, 3218, 3223
Zero-point energy: 370 kJ/mol
Entropy at 298.15 K (vibrations below 60 cm^-1 counted as 60): 386.4 J/(mol K)
Rotational constants (GHz): 3.447, 0.737, 0.649

C=CC[C@H](Br)OC, C5H9BrO

Frequencies (harmonic, cm-1): 71, 84, 120, 173, 190, 255, 272, 381, 402, 516, 602, 725, 858, 944, 953, 996, 1028, 1079, 1143, 1178, 1185, 1215, 1237, 1299, 1316, 1334, 1403, 1458, 1478, 1484, 1499, 1516, 1691, 3025, 3057, 3067, 3100, 3120, 3144, 3163, 3175, 3238
Zero-point energy: 348 kJ/mol
Entropy at 298.15 K (vibrations below 60 cm^-1 counted as 60): 393.4 J/(mol K)
Rotational constants (GHz): 2.541, 0.982, 0.744

N#C[C@](O)(CO)CCCO, C6H11NO3

Frequencies (harmonic, cm-1): 45, 91, 111, 129, 182, 212, 232, 275, 328, 336, 365, 398, 424, 464, 484, 589, 653, 676, 702, 815, 892, 916, 939, 1024, 1063, 1083, 1105, 1131, 1143, 1176, 1203, 1249, 1282, 1317, 1322, 1380, 1391, 1406, 1414, 1454, 1479, 1481, 1491, 1511, 1527, 2275, 3021, 3040, 3043, 3055, 3076, 3091, 3100, 3125, 3604, 3821, 3854
Zero-point energy: 461 kJ/mol
Entropy at 298.15 K (vibrations below 60 cm^-1 counted as 60): 428.4 J/(mol K)
Rotational constants (GHz): 2.037, 0.881, 0.836

N[C@H]1CC[C@H](Br)C[C@H]1[C@H](F)Cl, C7H12BrClFN

Frequencies (harmonic, cm-1): 51, 76, 101, 151, 167, 216, 260, 264, 323, 336, 370, 408, 427, 465, 526, 546, 627, 725, 784, 806, 859, 888, 907, 936, 982, 1023, 1048, 1071, 1080, 1114, 1126, 1140, 1173, 1199, 1245, 1246, 1272, 1287, 1335, 1344, 1359, 1379, 1383, 1394, 1402, 1418, 1430, 1473, 1486, 1493, 1667, 3024, 3036, 3038, 3044, 3061, 3089, 3103, 3116, 3118, 3120, 3491, 3570
Zero-point energy: 500 kJ/mol
Entropy at 298.15 K (vibrations below 60 cm^-1 counted as 60): 446.5 J/(mol K)
Rotational constants (GHz): 1.094, 0.402, 0.339